Conformers (calculated, gas phase, atoms numbered as in the SMILES, hydrogens last, machine-learned potential, ±0.004 eV)

**CC(C)(C)c1cc2c(cn1)CCCC2**

conformer: shape, energy above the lowest (eV)
1: C1-C2-C5-C6 0°, 0.000
2: C1-C2-C5-C6 59°, 0.043
3: C1-C2-C5-C6 2°, 0.118
4: C1-C2-C5-C6 -180°, 0.154

**C=Cc1cnc(O)cn1**

1: C1-C2-C3-C4 -180°; N5-C6-O7-H14 0°, 0.000
2: C1-C2-C3-C4 -12°; N5-C6-O7-H14 0°, 0.046
3: C1-C2-C3-C4 -180°; N5-C6-O7-H14 -180°, 0.193
4: C1-C2-C3-C4 10°; N5-C6-O7-H14 180°, 0.233